Computed forces (±0.009 eV/Å), one bond to hydrogen stretched or pressed. Atoms in the order of the SMILES, hydrogens last

molecule	bond	relaxed length (Å)	length (Å)	force on H, away from its neighbour (eV/Å)	energy above the relaxed shape (eV)
O[C@@H](Cc1ccccc1)[C@H](O)c1cccs1	C6–H22	1.081	0.952	6.666	0.380
C=C[C@H](Cl)C[C@H](C=C)B(O)O	C2–H14	1.084	1.410	-4.671	1.025